Computed isomers (gas phase, 298.15 K):

C14H19NO2 (±0.7 kcal/mol):

isomer: relative enthalpy (kcal/mol)
CCOC(=O)c1ncccc1CC1CCCC1: 0.0
Nc1ccccc1[C@@H](O)C1(C=O)CCCCC1: 2.0
CC(=O)[C@@]1(C)CCCC[C@@H]1Oc1ccncc1: 5.0

C14H10FN3 (±0.8 kcal/mol):

Fc1cccnc1Cc1ccc2cncnc2c1: 0.0
Fc1ccc(-c2cc(-c3ccncc3)[nH]n2)cc1: 9.1

C14H23N2O2P (±0.3 kcal/mol):

C[C@@H](c1ncon1)[C@@H](C[C@]12CCO[C@H]1CC2)P(C)C: 0.0
C[C@@H](c1ncon1)[C@@H](C[C@@]12CCO[C@@H]1CC2)P(C)C: 0.5
C[C@@H](c1ncon1)[C@H](C[C@@]12CCO[C@@H]1CC2)P(C)C: 0.5
C[C@@H](c1ncon1)[C@H](C[C@@]12CCO[C@H]1CC2)P(C)C: 30.3